Acidities (computed, gas phase, 298.15 K, machine-learned potential, ±0.02 eV):

Cc1ccc(C#N)cc1CO

{"ion_formed": "Cc1ccc(C#N)cc1C[O-]", "atom": "O", "deprotonation_enthalpy_ev": 15.598}

C=C(C)c1cccc(OP(=O)(O)O)c1

{"ion_formed": "C=C(C)c1cccc(OP(=O)([O-])O)c1", "atom": "O", "deprotonation_enthalpy_ev": 13.933}

O=C(O)CC(CF)C(=O)O

{"ion_formed": "O=C([O-])CC(CF)C(=O)O", "atom": "O", "deprotonation_enthalpy_ev": 13.911}
{"ion_formed": "O=C(O)CC(CF)C(=O)[O-]", "atom": "O", "deprotonation_enthalpy_ev": 13.916}
{"ion_formed": "O=C(O)C[C-](CF)C(=O)O", "atom": "C", "deprotonation_enthalpy_ev": 14.785}
{"ion_formed": "O=C(O)[CH-]C(CF)C(=O)O", "atom": "C", "deprotonation_enthalpy_ev": 14.885}

COC(=O)C1CC([N+](=O)[O-])CO1

{"ion_formed": "COC(=O)C1C[C-]([N+](=O)[O-])CO1", "atom": "C", "deprotonation_enthalpy_ev": 15.106}
{"ion_formed": "COC(=O)[C-]1CC([N+](=O)[O-])CO1", "atom": "C", "deprotonation_enthalpy_ev": 15.864}

CS(=O)(=O)c1c(CC#N)cccc1COc1cnccn1

{"ion_formed": "CS(=O)(=O)c1c([CH-]C#N)cccc1COc1cnccn1", "atom": "C", "deprotonation_enthalpy_ev": 14.483}
{"ion_formed": "[CH2-]S(=O)(=O)c1c(CC#N)cccc1COc1cnccn1", "atom": "C", "deprotonation_enthalpy_ev": 15.200}